Reaction energies (computed, gas phase, 298.15 K, ±0.04 eV)

reaction: type | reaction enthalpy (eV) | Gibbs energy of reaction (eV)
CN(C)CNC(=O)c1cccc(Br)c1 + C = CN(C)CNC=O + Cc1cccc(Br)c1: exchange of groups with methane | 0.368 | 0.207
CN(C)CNC(=O)c1cccc(Br)c1 + ClCl = CN(CCl)CNC(=O)c1cccc(Br)c1 + Cl: chlorination of a saturated carbon | -1.551 | -1.515